**Computed reaction thermochemistry (isolated molecules, 298.15 K, ±2 kJ/mol)**

reaction	ΔH (kJ/mol)	ΔG (kJ/mol)	log10 K
NCc1ccccc1 (aminomethylbenzene) + O=C(O)CCl → O=C(CCl)NCc1ccccc1 + O (water)	-44	-35	6.1
O=C(CCl)NCc1cccc([N+](=O)[O-])c1 + O (water) → O=C(CCl)NCc1ccccc1 + O[N+](=O)[O-] (nitric acid)	128	120	-21.1
O=C(CCl)NC(Cl)c1ccccc1 + Cl (hydrogen chloride) → O=C(CCl)NCc1ccccc1 + ClCl (chlorine)	122	120	-21.0
CNC(=O)CCl + Cc1ccccc1 (toluene) → O=C(CCl)NCc1ccccc1 + C (methane)	-17	0	0.0
O=C(CCl)NCc1ccc([N+](=O)[O-])cc1 + O (water) → O=C(CCl)NCc1ccccc1 + O[N+](=O)[O-] (nitric acid)	127	120	-21.1
CCCl (chloroethane) + O=CNCc1ccccc1 → O=C(CCl)NCc1ccccc1 + C (methane)	-30	-20	3.5
O=C(NCc1ccccc1)C(Cl)Cl + Cl (hydrogen chloride) → O=C(CCl)NCc1ccccc1 + ClCl (chlorine)	98	94	-16.5
O=C(CCl)NCc1cccc(Cl)c1 + Cl (hydrogen chloride) → O=C(CCl)NCc1ccccc1 + ClCl (chlorine)	123	120	-21.0
O=C(CF)NC(Cl)Br + Cl (hydrogen chloride) → O=C(CF)NCBr + ClCl (chlorine)	103	100	-17.6
CCF + O=CNCBr → O=C(CF)NCBr + C (methane)	-32	-24	4.2
NCNC(=O)CF + Br (hydrogen bromide) → O=C(CF)NCBr + N (ammonia)	-4	-7	1.2
O=C(CF)NCCl + Br (hydrogen bromide) → O=C(CF)NCBr + Cl (hydrogen chloride)	-9	-8	1.5
CC(=O)NCBr + CF (fluoromethane) → O=C(CF)NCBr + C (methane)	-16	-8	1.5
NCBr + O=C(O)CF → O=C(CF)NCBr + O (water)	-22	-17	3.0
O=C(NCBr)C(F)Cl + Cl (hydrogen chloride) → O=C(CF)NCBr + ClCl (chlorine)	110	107	-18.7
O=CCNC(=O)CF + [H][H] (hydrogen) → O=C(CF)NCCO	-78	-39	6.8
O=C(CF)NC(Cl)CO + Cl (hydrogen chloride) → O=C(CF)NCCO + ClCl (chlorine)	130	130	-22.7
NCCO (ethanolamine) + O=C(O)CF → O=C(CF)NCCO + O (water)	-42	-35	6.2
O=C(CF)NCC(O)Cl + Cl (hydrogen chloride) → O=C(CF)NCCO + ClCl (chlorine)	146	142	-25.0
CCNC(=O)CF + CO (methanol) → O=C(CF)NCCO + C (methane)	-29	-17	3.1
CC(=O)NCCO + CF (fluoromethane) → O=C(CF)NCCO + C (methane)	-18	-10	1.7
C=CNC(=O)CF + O (water) → O=C(CF)NCCO	-30	18	-3.2